## Calculated geometry and vibrations (gas phase, Å, at the energy minimum)

### O=C(O)[C@@H]1CCCC[C@H]1Br, C7H11BrO2

Vibrational wavenumbers, cm⁻¹: 40, 85, 119, 150, 220, 253, 290, 325, 354, 429, 478, 500, 616, 659, 712, 761, 808, 862, 872, 908, 943, 970, 1031, 1063, 1081, 1116, 1123, 1145, 1169, 1223, 1239, 1267, 1295, 1308, 1320, 1364, 1373, 1378, 1380, 1391, 1439, 1491, 1493, 1498, 1509, 1816, 3027, 3031, 3036, 3041, 3073, 3086, 3088, 3094, 3098, 3114, 3762
Zero-point energy: 4.793 eV
Entropy at 298.15 K (vibrations below 60 cm^-1 counted as 60): 416.7 J/(mol K)
Rotational constants (GHz): 1.064, 0.840, 0.525

21
O=C(O)[C@@H]1CCCC[C@H]1Br C7H11BrO2
C -0.1536 -0.3927 -1.1950
O 1.9343 1.5866 -1.5430
C -0.0108 0.8499 -0.3334
H -1.0464 -2.3389 -1.1650
C 0.5913 0.4719 1.0316
C -0.3635 -1.8359 0.8343
H -1.2305 -0.2133 1.9467
H -0.9912 1.3047 -0.1850
C -0.9780 -1.4680 -0.5143
H 0.8319 -0.7584 -1.4761
O 0.4646 3.1186 -0.8253
C -0.2346 -0.6049 1.7222
H 1.6100 0.1098 0.8706
Br -0.9942 0.0879 -2.8974
H 0.2277 -0.8672 2.6742
H -0.9758 -2.5970 1.3184
H 1.1254 3.6905 -1.2372
H 0.6259 -2.2742 0.6774
H -1.9937 -1.0930 -0.3671
C 0.9022 1.8558 -0.9868
H 0.6589 1.3678 1.6501

### O=C(O)[C@@H]1CCCC[C@H]1C(=O)O, C8H12O4

Vibrational wavenumbers, cm⁻¹: 32, 71, 90, 123, 141, 207, 252, 306, 338, 340, 366, 452, 500, 544, 591, 595, 652, 658, 744, 746, 810, 855, 871, 903, 915, 971, 977, 1056, 1067, 1087, 1124, 1130, 1130, 1178, 1184, 1248, 1262, 1271, 1299, 1312, 1323, 1365, 1369, 1378, 1382, 1393, 1414, 1446, 1493, 1493, 1501, 1511, 1809, 1812, 3022, 3023, 3028, 3031, 3064, 3075, 3083, 3086, 3098, 3099, 3769, 3770
Zero-point energy: 5.470 eV
Entropy at 298.15 K (vibrations below 60 cm^-1 counted as 60): 432.9 J/(mol K)
Rotational constants (GHz): 1.036, 0.968, 0.578

24
O=C(O)[C@@H]1CCCC[C@H]1C(=O)O C8H12O4
C -0.3970 0.7843 -0.1113
O 2.9586 0.2753 1.2812
H -1.9683 -0.3662 0.8068
O -1.4212 2.9035 0.1205
H -1.5632 3.6206 0.7512
H -2.3249 -1.9285 -1.0756
C -0.6667 1.9861 0.7557
C 0.7667 -0.0248 0.4445
H 1.8291 -1.8562 0.0358
H -2.4746 0.5225 -0.6249
H 1.3114 -0.9861 -1.4033
C -1.4188 -1.3229 -1.0400
C 1.0071 -1.2862 -0.3962
H 0.5456 -0.3197 1.4721
H -1.1904 -1.0285 -2.0683
C 2.0221 0.8070 0.4721
C -1.6661 -0.0738 -0.2034
H -0.0723 -3.0131 -1.0952
H 3.7291 0.8540 1.2201
H -0.1423 1.1494 -1.1083
H -0.5159 -2.4914 0.5217
O -0.3029 2.1209 1.8957
O 2.2118 1.8067 -0.1719
C -0.2569 -2.1330 -0.4788

### O=C(O)[C@@H]1CCCC[C@H]1CO, C8H14O3

Vibrational wavenumbers, cm⁻¹: 57, 95, 129, 150, 188, 256, 271, 309, 340, 365, 428, 490, 514, 531, 604, 649, 658, 763, 801, 835, 862, 886, 910, 923, 987, 996, 1021, 1074, 1077, 1115, 1125, 1147, 1151, 1212, 1225, 1264, 1267, 1274, 1322, 1330, 1344, 1370, 1378, 1384, 1389, 1392, 1407, 1414, 1433, 1492, 1494, 1499, 1509, 1513, 1785, 3002, 3019, 3026, 3027, 3030, 3041, 3061, 3076, 3080, 3083, 3087, 3093, 3762, 3781
Zero-point energy: 5.987 eV
Entropy at 298.15 K (vibrations below 60 cm^-1 counted as 60): 420.0 J/(mol K)
Rotational constants (GHz): 1.425, 0.997, 0.679

25
O=C(O)[C@@H]1CCCC[C@H]1CO C8H14O3
H 1.4199 -0.8184 -1.4045
C -1.4304 -0.6031 1.5168
H 2.5592 1.3851 -1.4933
H 0.6094 0.2367 -2.5506
H 0.4638 -1.1505 0.8639
H -0.9954 -2.7392 -0.0642
H -1.0995 0.7955 -0.8584
O -1.8594 -1.7245 1.6653
H -0.0579 1.8359 1.2008
C 0.8272 0.0966 -1.4899
C 1.8765 1.1471 0.5425
H 0.7693 0.8252 2.3726
C 0.5724 0.9507 1.3068
O -0.7178 -2.5397 -0.9643
C 1.6170 1.2849 -0.9531
H 2.4004 2.0257 0.9202
H -1.2968 -1.2196 -2.3795
H 1.0488 2.2026 -1.1329
H -2.8879 0.1384 2.4072
H 2.5291 0.2872 0.7183
C -1.2836 -1.2838 -1.2913
H -2.3199 -1.2342 -0.9464
O -2.0874 0.4740 1.9829
C -0.4848 -0.1046 -0.7354
C -0.1721 -0.2680 0.7665

### O=C(O)[C@@H]1CCCC[C@@H]1Cc1ccccc1, C14H18O2

Vibrational wavenumbers, cm⁻¹: 27, 39, 51, 62, 117, 159, 165, 221, 258, 275, 335, 363, 387, 412, 419, 440, 497, 517, 561, 594, 607, 629, 673, 714, 736, 762, 801, 822, 825, 862, 864, 883, 904, 932, 939, 977, 989, 990, 1005, 1018, 1050, 1057, 1075, 1095, 1104, 1116, 1129, 1145, 1170, 1173, 1198, 1211, 1224, 1237, 1265, 1285, 1310, 1315, 1323, 1332, 1356, 1362, 1377, 1381, 1387, 1391, 1401, 1436, 1486, 1490, 1493, 1498, 1502, 1509, 1533, 1631, 1654, 1801, 2992, 3014, 3024, 3035, 3036, 3040, 3059, 3074, 3080, 3092, 3099, 3105, 3164, 3169, 3184, 3193, 3206, 3770
Zero-point energy: 8.039 eV
Entropy at 298.15 K (vibrations below 60 cm^-1 counted as 60): 497.6 J/(mol K)
Rotational constants (GHz): 0.936, 0.360, 0.315

34
O=C(O)[C@@H]1CCCC[C@@H]1Cc1ccccc1 C14H18O2
C 0.5017 -0.4143 0.8229
C 0.6857 -2.1438 -1.0044
H 0.2781 -2.4699 -1.9605
C -1.3406 3.3305 -1.2815
C -0.1815 1.9798 0.3634
C 0.9971 2.6615 0.0532
H -1.1921 0.6183 1.6628
H 1.5531 -0.1673 0.6295
H 1.7326 -1.8778 -1.1712
H 2.2553 -2.5676 1.2316
H 1.9111 2.4067 0.5757
C -1.3488 2.3298 -0.3140
H 1.1469 -4.1338 -0.3259
C 0.6114 -3.2552 0.0360
C 1.1911 -2.7861 1.3657
H 1.9322 4.1812 -1.1356
H 0.3689 1.1641 2.2589
O -1.9946 -1.2358 -1.8133
O -2.2702 -1.2144 0.4022
C -0.1602 3.9981 -1.5843
H 1.1215 -3.5787 2.1119
H -0.4306 -3.5559 0.1804
H 0.1283 -0.0897 -1.2746
C -1.5340 -1.1166 -0.5477
H -0.5600 -1.7718 2.1037
H 0.9470 -1.1722 2.7809
C -0.0447 -0.8740 -0.5344
H -0.1519 4.7767 -2.3337
C 0.4773 -1.5335 1.8632
H -2.2557 3.5883 -1.7960
H -2.9415 -1.4074 -1.7369
H -2.2713 1.8135 -0.0785
C 1.0108 3.6619 -0.9110
C -0.1723 0.8553 1.3615

### O=C(O)[C@@H]1CCCC[C@@H]1Cl, C7H11ClO2

Vibrational wavenumbers, cm⁻¹: 57, 96, 145, 166, 225, 281, 329, 367, 431, 473, 490, 540, 600, 640, 706, 732, 800, 858, 869, 925, 938, 942, 1042, 1056, 1083, 1103, 1113, 1156, 1174, 1235, 1251, 1267, 1307, 1312, 1336, 1345, 1371, 1381, 1394, 1397, 1421, 1482, 1493, 1496, 1507, 1823, 3012, 3017, 3022, 3047, 3063, 3086, 3094, 3098, 3112, 3126, 3776
Zero-point energy: 4.811 eV
Entropy at 298.15 K (vibrations below 60 cm^-1 counted as 60): 402.0 J/(mol K)
Rotational constants (GHz): 1.615, 0.961, 0.766

21
O=C(O)[C@@H]1CCCC[C@@H]1Cl C7H11ClO2
O -1.6309 -2.5741 -0.8146
H -0.2699 0.9252 -2.1124
C -0.0616 -0.8863 0.8383
O -0.4874 -1.7346 -2.5482
H -0.5544 2.2871 -0.0565
H 0.6582 -0.0357 2.6669
H 1.1471 2.2343 1.7367
H 1.1739 0.1882 -1.4555
Cl 1.4683 -1.8022 0.5760
C 0.1955 0.3080 1.7426
C -0.6373 -0.4476 -0.5089
C 1.0397 1.3811 1.0668
H 2.0417 0.9882 0.8839
H -1.6267 -0.0335 -0.2794
C -0.8792 -1.6280 -1.4183
C 0.4125 1.8131 -0.2540
H -0.7829 0.7248 2.0032
C 0.2107 0.6216 -1.1837
H -1.7263 -3.2911 -1.4536
H -0.7278 -1.6000 1.3132
H 1.0368 2.5613 -0.7424

### O=C(O)[C@@H]1CCCC[C@@H]1O, C7H12O3

Vibrational wavenumbers, cm⁻¹: 44, 130, 165, 200, 257, 308, 328, 362, 402, 479, 543, 564, 601, 661, 693, 746, 794, 841, 864, 911, 931, 937, 1008, 1044, 1052, 1081, 1099, 1147, 1155, 1178, 1232, 1264, 1272, 1303, 1310, 1338, 1362, 1374, 1390, 1397, 1405, 1420, 1451, 1482, 1492, 1495, 1507, 1790, 3007, 3018, 3032, 3042, 3049, 3052, 3081, 3093, 3100, 3105, 3764, 3777
Zero-point energy: 5.203 eV
Entropy at 298.15 K (vibrations below 60 cm^-1 counted as 60): 392.0 J/(mol K)
Rotational constants (GHz): 2.287, 1.046, 0.825

22
O=C(O)[C@@H]1CCCC[C@@H]1O C7H12O3
H 0.0553 2.3422 -0.8086
H 0.8316 -2.4741 -1.1360
O 1.9933 1.0473 2.2684
H -2.2017 -0.7752 0.3531
H -1.5844 -2.0860 -1.6550
C 1.1153 -0.6493 -0.0301
C -1.7627 -0.2690 -0.5112
H -2.5808 0.1437 -1.1010
C 0.2358 -1.7899 -0.5310
C -0.9045 0.8802 -0.0116
C -0.9476 -1.2613 -1.3334
O -0.4683 1.6075 -1.1466
H 2.5196 1.8192 2.5137
H -1.5028 1.5297 0.6360
H -0.1080 -0.1921 1.6717
H -0.5833 -0.7621 -2.2321
C 0.2793 0.3382 0.7965
H 1.9365 -1.0293 0.5766
H 1.5444 -0.1175 -0.8812
H -0.1315 -2.3610 0.3274
C 1.1429 1.4565 1.3099
O 1.1218 2.6023 0.9244